# Conformers, calculated (isolated molecules, atoms numbered as in the SMILES, hydrogens last, machine-learned potential, ±0.004 eV)

## CC(=O)O[SiH2]CCCO

| conformer | shape | relative energy (eV) |
| --- | --- | --- |
| 1 | C1-C2-O4-Si5 178°; C2-O4-Si5-C6 68°; O4-Si5-C6-C7 -159°; Si5-C6-C7-C8 -55°; C6-C7-C8-O9 57° | 0.000 |
| 2 | C1-C2-O4-Si5 -176°; C2-O4-Si5-C6 179°; O4-Si5-C6-C7 -74°; Si5-C6-C7-C8 75°; C6-C7-C8-O9 -71° | 0.066 |
| 3 | C1-C2-O4-Si5 177°; C2-O4-Si5-C6 74°; O4-Si5-C6-C7 -73°; Si5-C6-C7-C8 -57°; C6-C7-C8-O9 -56° | 0.069 |
| 4 | C1-C2-O4-Si5 179°; C2-O4-Si5-C6 -67°; O4-Si5-C6-C7 -67°; Si5-C6-C7-C8 63°; C6-C7-C8-O9 -79° | 0.075 |
| 5 | C1-C2-O4-Si5 179°; C2-O4-Si5-C6 65°; O4-Si5-C6-C7 56°; Si5-C6-C7-C8 179°; C6-C7-C8-O9 66° | 0.085 |

## C[C@@H](Oc1nsc(N(N)C(F)(F)F)c1C(F)(F)F)S(N)(=O)=O

| conformer | shape | relative energy (eV) |
| --- | --- | --- |
| 1 | C1-C2-O3-C4 -150°; C2-O3-C4-N5 29°; S6-C7-N8-N9 113°; C7-N8-N9-H27 144°; C7-N8-C10-F11 71° | 0.000 |
| 2 | C1-C2-O3-C4 -135°; C2-O3-C4-N5 20°; S6-C7-N8-N9 103°; C7-N8-N9-H27 -34°; C7-N8-C10-F11 -171° | 0.004 |
| 3 | C1-C2-O3-C4 -143°; C2-O3-C4-N5 -5°; S6-C7-N8-N9 111°; C7-N8-N9-H27 144°; C7-N8-C10-F11 -50° | 0.023 |
| 4 | C1-C2-O3-C4 -149°; C2-O3-C4-N5 32°; S6-C7-N8-N9 87°; C7-N8-N9-H27 83°; C7-N8-C10-F11 69° | 0.034 |
| 5 | C1-C2-O3-C4 -148°; C2-O3-C4-N5 16°; S6-C7-N8-N9 115°; C7-N8-N9-H27 -33°; C7-N8-C10-F11 71° | 0.065 |

## O=C([SiH3])/C=C/[C@@H](O)OC(F)(F)F

| conformer | shape | relative energy (eV) |
| --- | --- | --- |
| 1 | O1-C2-C4-C5 180°; C4-C5-C6-O7 9°; C5-C6-O7-H19 -171°; C5-C6-O8-C9 149°; C6-O8-C9-F10 51° | 0.000 |
| 2 | O1-C2-C4-C5 179°; C4-C5-C6-O7 9°; C5-C6-O7-H19 -171°; C5-C6-O8-C9 150°; C6-O8-C9-F10 51° | 0.001 |
| 3 | O1-C2-C4-C5 -180°; C4-C5-C6-O7 -126°; C5-C6-O7-H19 53°; C5-C6-O8-C9 148°; C6-O8-C9-F10 -63° | 0.025 |
| 4 | O1-C2-C4-C5 -179°; C4-C5-C6-O7 -125°; C5-C6-O7-H19 53°; C5-C6-O8-C9 147°; C6-O8-C9-F10 -64° | 0.025 |
| 5 | O1-C2-C4-C5 -9°; C4-C5-C6-O7 7°; C5-C6-O7-H19 -172°; C5-C6-O8-C9 149°; C6-O8-C9-F10 -68° | 0.054 |

## O=C([SiH3])/C=C\[C@@H](O)OC(F)(F)F

| conformer | shape | relative energy (eV) |
| --- | --- | --- |
| 1 | O1-C2-C4-C5 28°; C4-C5-C6-O7 -57°; C5-C6-O7-H19 53°; C5-C6-O8-C9 145°; C6-O8-C9-F10 56°; hydrogen bond O7-H···O1 1.79 Å | 0.000 |
| 2 | O1-C2-C4-C5 25°; C4-C5-C6-O7 -55°; C5-C6-O7-H19 53°; C5-C6-O8-C9 149°; C6-O8-C9-F10 -63°; hydrogen bond O7-H···O1 1.77 Å | 0.002 |
| 3 | O1-C2-C4-C5 5°; C4-C5-C6-O7 -36°; C5-C6-O7-H19 48°; C5-C6-O8-C9 143°; C6-O8-C9-F10 -64°; hydrogen bond O7-H···O1 1.71 Å | 0.014 |
| 4 | O1-C2-C4-C5 -6°; C4-C5-C6-O7 -26°; C5-C6-O7-H19 45°; C5-C6-O8-C9 140°; C6-O8-C9-F10 175°; hydrogen bond O7-H···O1 1.71 Å | 0.018 |
| 5 | O1-C2-C4-C5 -20°; C4-C5-C6-O7 78°; C5-C6-O7-H19 -78°; C5-C6-O8-C9 149°; C6-O8-C9-F10 -65°; hydrogen bond O7-H···O1 2.06 Å | 0.026 |

## O=CC1=CCC[C@@H]1B(O)O

| conformer | shape | relative energy (eV) |
| --- | --- | --- |
| 1 | O1-C2-C3-C4 168°; C6-C7-B8-O9 7°; C7-B8-O9-H18 180°; C7-B8-O10-H19 3°; hydrogen bond O10-H···O1 1.91 Å | 0.000 |
| 2 | O1-C2-C3-C4 171°; C6-C7-B8-O9 94°; C7-B8-O9-H18 -178°; C7-B8-O10-H19 179° | 0.332 |
| 3 | O1-C2-C3-C4 -3°; C6-C7-B8-O9 -177°; C7-B8-O9-H18 178°; C7-B8-O10-H19 2° | 0.368 |
| 4 | O1-C2-C3-C4 0°; C6-C7-B8-O9 -6°; C7-B8-O9-H18 -177°; C7-B8-O10-H19 177° | 0.451 |

## C=Cc1ccc(C#CC)o1

| conformer | shape | relative energy (eV) |
| --- | --- | --- |
| 1 | C1-C2-C3-C4 179° | 0.000 |
| 2 | C1-C2-C3-C4 1° | 0.058 |